Distorted molecules, calculated positions (nm), displacements from the relaxed shape (nm), forces (kJ/mol/nm, ±9) and work on the way back, half of force times distance (kJ/mol). Atoms in the order of the SMILES, hydrogens last

## CN(/C=C/C=O)CCCO

atom x y z dx dy dz Fx Fy Fz work
C1 -0.1466 0.1163 -0.0908 0.0000 0.0000 0.0000 -64 -59 -24 0.0
N2 -0.0102 0.0701 -0.0784 0.0000 0.0000 0.0000 469 -169 45 0.0
C3 0.0192 -0.0581 -0.1089 0.0000 0.0000 0.0000 3517 -926 624 0.0
C4 -0.0650 -0.1520 -0.1594 0.0000 0.0000 0.0000 460 -33 103 0.0
C5 -0.0116 -0.2829 -0.1885 0.0000 0.0000 0.0000 -11 -132 -55 0.0
O6 -0.0751 -0.3771 -0.2324 0.0000 0.0000 0.0000 -14 20 4 0.0
C7 0.0807 0.1477 0.0039 0.0000 0.0000 0.0000 25 59 58 0.0
C8 0.0440 0.1458 0.1522 0.0000 0.0000 0.0000 -29 -8 -5 0.0
C9 0.0370 0.0054 0.2082 0.0000 0.0000 0.0000 44 3 -23 0.0
O10 0.1645 -0.0547 0.1890 0.0000 0.0000 0.0000 4 32 41 0.0
H11 -0.1488 0.2241 -0.0769 0.0000 0.0000 0.0000 16 2 -1 0.0
H12 -0.2125 0.0696 -0.0169 0.0000 0.0000 0.0000 -4 -1 0 0.0
H13 -0.1847 0.0930 -0.1901 0.0000 0.0000 0.0000 8 7 -2 0.0
H14 0.1533 -0.0938 -0.0843 0.0309 -0.0083 0.0057 -4343 1139 -801 74.1
H15 -0.1699 -0.1343 -0.1781 0.0000 0.0000 0.0000 -6 48 30 0.0
H16 0.0966 -0.2943 -0.1670 0.0000 0.0000 0.0000 -15 29 7 0.0
H17 0.0815 0.2505 -0.0325 0.0000 0.0000 0.0000 -10 16 -2 0.0
H18 0.1806 0.1067 -0.0093 0.0000 0.0000 0.0000 -39 -4 -14 0.0
H19 0.1188 0.2031 0.2072 0.0000 0.0000 0.0000 1 6 -1 0.0
H20 -0.0524 0.1947 0.1677 0.0000 0.0000 0.0000 7 -8 5 0.0
H21 -0.0403 -0.0520 0.1561 0.0000 0.0000 0.0000 -8 -7 5 0.0
H22 0.0114 0.0090 0.3143 0.0000 0.0000 0.0000 -2 3 5 0.0
H23 0.1606 -0.1451 0.2205 0.0000 0.0000 0.0000 -4 -16 0 0.0

Sum of the work: 74.1 kJ/mol. Energy above the relaxed shape: 100.0 kJ/mol

## CC(C)(C)CSC[C@@H]1CO1

atom x y z dx dy dz Fx Fy Fz work
C1 0.0007 -0.1275 0.2307 0.0000 0.0000 0.0000 939 359 2118 0.0
C2 -0.0723 -0.0300 0.1510 0.0064 0.0180 0.0239 -2159 -5820 -7556 149.6
C3 -0.1104 -0.1378 0.0081 0.0000 0.0000 0.0000 328 843 1111 0.0
C4 -0.2085 0.0020 0.1898 0.0000 0.0000 0.0000 -658 1390 1843 0.0
C5 0.0090 0.0707 0.0851 0.0000 0.0000 0.0000 1045 2011 990 0.0
S6 -0.0602 0.1813 -0.0413 0.0000 0.0000 0.0000 -126 -151 102 0.0
C7 0.0122 0.1148 -0.1932 0.0000 0.0000 0.0000 15 -68 32 0.0
C8 0.1607 0.1327 -0.2025 0.0000 0.0000 0.0000 -21 23 15 0.0
C9 0.2422 0.0423 -0.2834 0.0000 0.0000 0.0000 26 -2 4 0.0
O10 0.2407 0.0311 -0.1407 0.0000 0.0000 0.0000 -8 2 -2 0.0
H11 -0.0577 -0.2123 0.2667 0.0000 0.0000 0.0000 -169 223 -162 0.0
H12 0.0264 -0.0653 0.3165 0.0000 0.0000 0.0000 600 -515 837 0.0
H13 0.0933 -0.1660 0.1876 0.0000 0.0000 0.0000 -161 254 -190 0.0
H14 -0.1696 -0.0843 -0.0662 0.0000 0.0000 0.0000 -7 167 121 0.0
H15 -0.1679 -0.2247 0.0407 0.0000 0.0000 0.0000 22 95 246 0.0
H16 -0.0188 -0.1738 -0.0393 0.0000 0.0000 0.0000 114 131 150 0.0
H17 -0.2653 0.0622 0.1189 0.0000 0.0000 0.0000 299 -40 -93 0.0
H18 -0.1880 0.0628 0.2780 0.0000 0.0000 0.0000 -939 431 549 0.0
H19 -0.2707 -0.0823 0.2206 0.0000 0.0000 0.0000 351 -72 -84 0.0
H20 0.1058 0.0360 0.0493 0.0000 0.0000 0.0000 -158 -211 112 0.0
H21 0.0269 0.1342 0.1719 0.0000 0.0000 0.0000 711 943 -163 0.0
H22 -0.0361 0.1711 -0.2733 0.0000 0.0000 0.0000 -11 17 13 0.0
H23 -0.0131 0.0096 -0.2053 0.0000 0.0000 0.0000 -21 -3 8 0.0
H24 0.1971 0.2333 -0.1850 0.0000 0.0000 0.0000 6 1 -5 0.0
H25 0.1944 -0.0395 -0.3357 0.0000 0.0000 0.0000 -13 -4 -1 0.0
H26 0.3356 0.0775 -0.3253 0.0000 0.0000 0.0000 -5 -3 7 0.0

Sum of the work: 149.6 kJ/mol. Energy above the relaxed shape: 171.9 kJ/mol

## CC#CCC#CC(N)=O

atom x y z dx dy dz Fx Fy Fz work
C1 0.0217 0.3173 -0.1821 0.0000 0.0000 0.0000 14 -15 9 0.0
C2 -0.0491 0.2112 -0.1112 0.0000 0.0000 0.0000 -6 1 5 0.0
C3 -0.1075 0.1237 -0.0524 0.0000 0.0000 0.0000 9 -6 6 0.0
C4 -0.1783 0.0176 0.0198 0.0000 0.0000 0.0000 1 27 -18 0.0
C5 -0.0895 -0.0895 0.0652 0.0000 0.0000 0.0000 47 -51 19 0.0
C6 -0.0179 -0.1788 0.1036 0.0000 0.0000 0.0000 98 -514 270 0.0
C7 0.0676 -0.2872 0.1503 0.0000 0.0000 0.0000 -1696 -3745 2427 0.0
N8 0.1985 -0.2711 0.1181 0.0000 0.0000 0.0000 -610 -366 321 0.0
O9 0.0206 -0.3921 0.2181 -0.0042 -0.0095 0.0062 2172 4682 -3042 36.2
H10 0.0394 0.4022 -0.1164 0.0000 0.0000 0.0000 2 -3 -6 0.0
H11 0.1178 0.2815 -0.2184 0.0000 0.0000 0.0000 -6 9 4 0.0
H12 -0.0362 0.3517 -0.2676 0.0000 0.0000 0.0000 -10 5 -10 0.0
H13 -0.2295 0.0598 0.1064 0.0000 0.0000 0.0000 -2 -8 2 0.0
H14 -0.2555 -0.0255 -0.0442 0.0000 0.0000 0.0000 5 -5 7 0.0
H15 0.2298 -0.1897 0.0689 0.0000 0.0000 0.0000 -36 34 -15 0.0
H16 0.2640 -0.3407 0.1482 0.0000 0.0000 0.0000 18 -46 20 0.0

Sum of the work: 36.2 kJ/mol. Energy above the relaxed shape: 41.6 kJ/mol

## O=C(O)C(=O)Cc1ccco1

atom x y z dx dy dz Fx Fy Fz work
O1 -0.0706 0.2585 0.0262 0.0010 0.0066 0.0008 -31087 6762 -4746 -4.9
C2 0.0255 0.2428 0.0443 -0.0176 0.0162 -0.0051 34491 -9029 5063 389.6
O3 0.1222 0.2863 0.1407 0.0077 0.0003 -0.0039 -2238 1853 704 9.7
C4 0.1223 0.1170 -0.0334 -0.0018 -0.0057 -0.0033 -3532 6880 3410 22.1
O5 0.2313 0.1198 -0.0032 -0.0110 0.0079 0.0030 7704 -747 1613 42.9
C6 0.0571 0.0425 -0.1183 0.0093 0.0031 0.0112 -8728 -2279 -5415 74.4
C7 -0.0217 -0.0605 -0.0454 0.0042 0.0067 0.0108 -25 -1081 299 2.1
C8 -0.1507 -0.0733 -0.0032 0.0016 0.0035 0.0046 3857 -2607 91 1.3
C9 -0.1538 -0.2063 0.0511 0.0061 -0.0030 -0.0077 -8757 1338 2763 39.4
C10 -0.0443 -0.2650 0.0364 -0.0069 -0.0052 -0.0100 7087 -2085 -452 16.8
O11 0.0527 -0.1775 -0.0195 0.0065 0.0006 0.0037 -2120 560 -139 7.0
H12 0.2127 0.2518 0.1363 0.0087 0.0032 -0.0029 -860 -408 -928 3.0
H13 -0.0284 0.1035 -0.1890 -0.0044 0.0009 -0.0077 2020 -992 2306 13.8
H14 0.0987 -0.0082 -0.1940 -0.0197 -0.0041 0.0058 2655 -1637 -2308 29.5
H15 -0.2274 -0.0103 -0.0090 0.0016 -0.0082 0.0086 -2563 2447 -253 13.2
H16 -0.2500 -0.2486 0.1131 -0.0051 -0.0027 0.0042 2567 904 -1865 11.7
H17 0.0023 -0.3568 0.0701 -0.0024 -0.0038 -0.0088 -475 122 -144 -1.0

Sum of the work: 670.4 kJ/mol. Energy above the relaxed shape: 604.1 kJ/mol